**Enthalpies of homolysis, computed (gas phase, 298.15 K, machine-learned potential, ±2 kJ/mol)**

COc1ncccc1Cc1ccccc1

bond	radicals formed	enthalpy of homolysis (kJ/mol)
C-O	methyl radical ([CH3]) + [O]c1ncccc1Cc1ccccc1	299.1
C-O	methoxy radical (C[O]) + [c]1ncccc1Cc1ccccc1	438.4
C-C	COc1[c]cccn1 + benzyl radical ([CH2]c1ccccc1)	391.2
C-C	[CH2]c1cccnc1OC + phenyl radical ([c]1ccccc1)	378.6
C-H	[CH2]Oc1ncccc1Cc1ccccc1 + hydrogen atom ([H])	411.9
C-H	COc1n[c]ccc1Cc1ccccc1 + hydrogen atom ([H])	453.8
C-H	COc1nc[c]cc1Cc1ccccc1 + hydrogen atom ([H])	478.1
C-H	COc1ncc[c]c1Cc1ccccc1 + hydrogen atom ([H])	471.4
C-H	COc1ncccc1[CH]c1ccccc1 + hydrogen atom ([H])	348.5
C-H	COc1ncccc1Cc1[c]cccc1 + hydrogen atom ([H])	471.7
C-H	COc1ncccc1Cc1c[c]ccc1 + hydrogen atom ([H])	470.8
C-H	COc1ncccc1Cc1cc[c]cc1 + hydrogen atom ([H])	472.3

COc1cccc(C=CCC(N)=O)c1

bond	radicals formed	enthalpy of homolysis (kJ/mol)
C-O	methyl radical ([CH3]) + NC(=O)CC=Cc1cccc([O])c1	274.5
C-O	methoxy radical (C[O]) + NC(=O)CC=Cc1c[c]ccc1	426.8
C-C	COc1c[c]ccc1 + [CH]=CCC(N)=O	491.4
C-C	[CH]=Cc1cccc(OC)c1 + [CH2]C(N)=O	410.2
C-C	[CH2]C=Cc1cccc(OC)c1 + N[C]=O	286.9
C-N	COc1cccc(C=CC[C]=O)c1 + amino radical ([NH2])	414.8
C-H	[CH2]Oc1cccc(C=CCC(N)=O)c1 + hydrogen atom ([H])	409.3
C-H	COc1[c]ccc(C=CCC(N)=O)c1 + hydrogen atom ([H])	473.3
C-H	COc1c[c]cc(C=CCC(N)=O)c1 + hydrogen atom ([H])	470.9
C-H	COc1cc[c]c(C=CCC(N)=O)c1 + hydrogen atom ([H])	473.4
C-H	COc1cccc([C]=CCC(N)=O)c1 + hydrogen atom ([H])	438.9
C-H	COc1cccc(C=[C]CC(N)=O)c1 + hydrogen atom ([H])	450.7
C-H	COc1cccc(C=C[CH]C(N)=O)c1 + hydrogen atom ([H])	327.7
N-H	COc1cccc(C=CCC([NH])=O)c1 + hydrogen atom ([H])	474.1
C-H	COc1[c]c(C=CCC(N)=O)ccc1 + hydrogen atom ([H])	464.1